Electron affinities of radicals, calculated (isolated molecules, 298.15 K, machine-learned potential, ±1.9 kJ/mol):

radical	anion	electron affinity (kJ/mol)
[CH2]C(=O)OC(N)C=C	C=CC(N)OC([CH2-])=O	195